Computed positions (Å), a relaxed molecule. Atoms in the order of the SMILES, hydrogens last

C[Si](C)(C)c1cncs1:

{"atoms": ["C", "Si", "C", "C", "C", "C", "N", "C", "S", "H", "H", "H", "H", "H", "H", "H", "H", "H", "H", "H"],
 "positions": [[1.083, -0.88, 1.654], [-0.344, -0.36, 0.573], [-1.295, -1.845, -0.032], [-1.491, 0.784, 1.497], [0.371, 0.546, -0.893], [1.688, 0.806, -1.179], [1.96, 1.5, -2.331], [0.846, 1.78, -2.945], [-0.575, 1.221, -2.16], [1.762, -1.548, 1.123], [0.715, -1.411, 2.533], [1.654, -0.017, 1.999], [-2.114, -1.544, -0.688], [-0.652, -2.525, -0.592], [-1.725, -2.396, 0.806], [-1.927, 0.28, 2.36], [-0.962, 1.669, 1.852], [-2.309, 1.118, 0.857], [2.516, 0.5, -0.555], [0.797, 2.322, -3.877]]}